**Computed bond strengths (isolated molecules, 298.15 K, machine-learned potential, ±0.5 kcal/mol)**

C=CSC(C=C)C1CC1:

bond  radicals formed           bond dissociation enthalpy (kcal/mol)
C-S   [CH]=C + C=CC([S])C1CC1   86.0
C-S   C=C[S] + C=C[CH]C1CC1     52.1
C-C   C=CS[CH]C1CC1 + [CH]=C    93.0
C-C   C=C[CH]SC=C + [CH]1CC1    80.7
C-H   [CH]=CSC(C=C)C1CC1 + [H]  110.6
C-H   C=[C]SC(C=C)C1CC1 + [H]   103.5
C-H   C=CS[C](C=C)C1CC1 + [H]   80.3
C-H   C=[C]C(SC=C)C1CC1 + [H]   107.4
C-H   [CH]=CC(SC=C)C1CC1 + [H]  111.6
C-H   C=CSC(C=C)[C]1CC1 + [H]   105.7
C-H   C=CSC(C=C)C1[CH]C1 + [H]  109.1

C#CC1COC(C#C)C1:

bond  radicals formed           bond dissociation enthalpy (kcal/mol)
C-C   [C]#C + C#CC1C[CH]CO1     122.4
C-C   C#CC1C[CH]OC1 + [C]#C     117.6
C-H   [C]#CC1COC(C#C)C1 + [H]   133.5
C-H   C#C[C]1COC(C#C)C1 + [H]   86.2
C-H   C#CC1[CH]OC(C#C)C1 + [H]  95.2
C-H   C#C[C]1CC(C#C)CO1 + [H]   82.4
C-H   [C]#CC1CC(C#C)CO1 + [H]   132.8
C-H   C#CC1[CH]C(C#C)OC1 + [H]  100.1

C=CCC=NC:

bond  radicals formed     bond dissociation enthalpy (kcal/mol)
C-C   [CH]=C + [CH2]C=NC  89.0
C-C   [CH2]C=C + [CH]=NC  75.0
C-N   C=CCC=[N] + [CH3]   74.4
C-H   [CH]=CCC=NC + [H]   111.2
C-H   C=[C]CC=NC + [H]    108.3
C-H   C=C[CH]C=NC + [H]   77.5
C-H   C=CC[C]=NC + [H]    97.6
C-H   [CH2]N=CCC=C + [H]  89.1

C=CC1CC1CC(C)=O:

bond  radicals formed            bond dissociation enthalpy (kcal/mol)
C-C   [CH]=C + CC(=O)CC1[CH]C1   110.6
C-C   C=CC1[CH]C1 + [CH2]C(C)=O  92.3
C-C   [CH2]C1CC1C=C + C[C]=O     79.9
C-C   C=CC1CC1C[C]=O + [CH3]     85.0
C-H   [CH]=CC1CC1CC(C)=O + [H]   111.5
C-H   C=[C]C1CC1CC(C)=O + [H]    107.0
C-H   C=C[C]1CC1CC(C)=O + [H]    95.6
C-H   C=CC1[CH]C1CC(C)=O + [H]   108.8
C-H   C=CC1C[C]1CC(C)=O + [H]    106.5
C-H   C=CC1CC1[CH]C(C)=O + [H]   88.7
C-H   [CH2]C(=O)CC1CC1C=C + [H]  97.0

N#CC=N:

bond  radicals formed  bond dissociation enthalpy (kcal/mol)
C-C   [C]#N + [CH]=N   113.6
C-H   N#C[C]=N + [H]   95.6
N-H   [N]=CC#N + [H]   93.4

O=CCCC(=O)C1CO1:

bond  radicals formed             bond dissociation enthalpy (kcal/mol)
C-C   [CH]=O + [CH2]CC(=O)C1CO1   85.9
C-C   [CH2]C=O + [CH2]C(=O)C1CO1  79.1
C-C   [CH2]CC=O + O=[C]C1CO1      88.3
C-C   O=[C]CCC=O + [CH]1CO1       91.2
C-H   O=[C]CCC(=O)C1CO1 + [H]     90.6
C-H   O=C[CH]CC(=O)C1CO1 + [H]    93.1
C-H   O=CC[CH]C(=O)C1CO1 + [H]    93.9
C-H   O=CCCC(=O)[C]1CO1 + [H]     99.2
C-H   O=CCCC(=O)C1[CH]O1 + [H]    104.3

COCBC[N+](=O)[O-]:

bond  radicals formed              bond dissociation enthalpy (kcal/mol)
C-O   [CH3] + [O]CBC[N+](=O)[O-]   82.0
C-O   C[O] + [CH2]BC[N+](=O)[O-]   75.5
C-B   [CH2]OC + [BH]C[N+](=O)[O-]  100.7
C-B   [BH]COC + [CH2][N+](=O)[O-]  106.3
C-H   [CH2]OCBC[N+](=O)[O-] + [H]  96.7
C-H   CO[CH]BC[N+](=O)[O-] + [H]   77.7
B-H   COC[B]C[N+](=O)[O-] + [H]    106.4
C-H   COCB[CH][N+](=O)[O-] + [H]   94.7
C-N   [CH2]BCOC + O=[N+][O-]       54.9

NS(=O)(=O)c1cnsn1:

bond  radicals formed             bond dissociation enthalpy (kcal/mol)
N-S   [NH2] + O=[S](=O)c1cnsn1    79.2
C-S   N[S](=O)=O + [c]1cnsn1      80.8
N-H   [NH]S(=O)(=O)c1cnsn1 + [H]  108.0
C-H   NS(=O)(=O)c1[c]nsn1 + [H]   115.3